## Calculated conformers (isolated molecules, atoms numbered as in the SMILES, hydrogens last, from a machine-learned potential, ±0.4 kJ/mol)

### O=C(O)CC(=O)/C=C\O

| conformer | shape | ΔE (kJ/mol) |
| --- | --- | --- |
| 1 | O1-C2-O3-H10 174°; O1-C2-C4-C5 -149°; C2-C4-C5-O6 -39°; C4-C5-C7-C8 178°; C7-C8-O9-H15 0°; hydrogen bond O3-H···O6 1.78 Å; hydrogen bond O9-H···O6 1.71 Å | 0.0 |
| 2 | O1-C2-O3-H10 -1°; O1-C2-C4-C5 93°; C2-C4-C5-O6 132°; C4-C5-C7-C8 -180°; C7-C8-O9-H15 0°; hydrogen bond O9-H···O6 1.70 Å | 1.3 |
| 3 | O1-C2-O3-H10 3°; O1-C2-C4-C5 -97°; C2-C4-C5-O6 2°; C4-C5-C7-C8 -179°; C7-C8-O9-H15 0°; hydrogen bond O9-H···O6 1.70 Å | 2.7 |
| 4 | O1-C2-O3-H10 0°; O1-C2-C4-C5 6°; C2-C4-C5-O6 119°; C4-C5-C7-C8 -177°; C7-C8-O9-H15 -1°; hydrogen bond O9-H···O6 1.70 Å | 3.4 |
| 5 | O1-C2-O3-H10 1°; O1-C2-C4-C5 -131°; C2-C4-C5-O6 74°; C4-C5-C7-C8 179°; C7-C8-O9-H15 0°; hydrogen bond O9-H···O6 1.68 Å | 5.7 |

### O=C(O)C/C(O)=C/C(=O)CB(O)O

| conformer | shape | ΔE (kJ/mol) |
| --- | --- | --- |
| 1 | O1-C2-O3-H14 -1°; O1-C2-C4-C5 -18°; C2-C4-C5-O6 -75°; C4-C5-O6-H17 179°; C5-C7-C8-O9 -2°; hydrogen bond O6-H···O9 1.65 Å; hydrogen bond O12-H···O9 1.95 Å | 0.0 |
| 2 | O1-C2-O3-H14 1°; O1-C2-C4-C5 -112°; C2-C4-C5-O6 -97°; C4-C5-O6-H17 178°; C5-C7-C8-O9 -1°; hydrogen bond O6-H···O9 1.64 Å; hydrogen bond O12-H···O9 1.96 Å | 3.1 |
| 3 | O1-C2-O3-H14 177°; O1-C2-C4-C5 -139°; C2-C4-C5-O6 -63°; C4-C5-O6-H17 179°; C5-C7-C8-O9 0°; hydrogen bond O6-H···O9 1.61 Å; hydrogen bond O12-H···O9 1.98 Å | 5.4 |

### O=C(O)C/C(O)=C\C(=O)CB(O)O

| conformer | shape | ΔE (kJ/mol) |
| --- | --- | --- |
| 1 | O1-C2-O3-H14 -2°; O1-C2-C4-C5 166°; C2-C4-C5-O6 112°; C4-C5-O6-H17 -179°; C5-C7-C8-O9 1°; hydrogen bond O12-H···O9 1.92 Å | 0.0 |
| 2 | O1-C2-O3-H14 -2°; O1-C2-C4-C5 165°; C2-C4-C5-O6 112°; C4-C5-O6-H17 -179°; C5-C7-C8-O9 0°; hydrogen bond O12-H···O9 1.92 Å | 12.9 |